## Enthalpies of homolysis of 2-cyclopropylthiophene, c1csc(C2CC2)c1 (calculated, isolated molecules, 298.15 K, ±0.5 kcal/mol)

bond	radicals formed	enthalpy of homolysis (kcal/mol)
C-H	c1csc([C]2CC2)c1 + hydrogen atom, [H]	94.9
C-H	[CH]1CC1c1cccs1 + hydrogen atom, [H]	108.4
C-H	[c]1csc(C2CC2)c1 + hydrogen atom, [H]	115.2
C-H	[c]1ccsc1C1CC1 + hydrogen atom, [H]	115.4
C-C	[c]1cccs1 + [CH]1CC1	117.1
C-H	[c]1ccc(C2CC2)s1 + hydrogen atom, [H]	117.3